Reaction enthalpies from bond strengths, calculated (gas phase, 298.15 K, bond dissociation enthalpies in kJ/mol, ±2 kJ/mol)

NC(=O)c1cccnc1F + chlorine (ClCl) -> hydrogen chloride (Cl) + NC(=O)c1c(Cl)ccnc1F: ΔH -95.5 kJ/mol
  broken: H-C in NC(=O)c1cccnc1F 484.1, Cl-Cl in chlorine (ClCl) 242.0
  formed: H-Cl in hydrogen chloride (Cl) 431.1, C-Cl in NC(=O)c1c(Cl)ccnc1F 390.5